Computed bond lengths and angles (gas phase, atoms numbered as in the SMILES, hydrogens last)

CC(C)(C)c1csnn1:

bond: length (Å)
- C1-C2: 1.525
- C2-C3: 1.531
- C2-C4: 1.531
- C2-C5: 1.508
- C5:C6: 1.371
- C6:S7: 1.686
- S7:N8: 1.684
- N8:N9: 1.284
- N9:C5: 1.372

angle: value (degrees)
- C1-C2-C3: 109.7
- C1-C2-C4: 109.7
- C1-C2-C5: 110.4
- C3-C2-C4: 109.5
- C3-C2-C5: 108.9
- C4-C2-C5: 108.7
- C2-C5-C6: 128.5
- C2-C5-N9: 118.8
- C6-C5-N9: 112.6
- C5-C6-S7: 108.6
- C6-S7-N8: 92.8
- S7-N8-N9: 111.1
- N8-N9-C5: 114.8

CC[C@H]1Cc2nncc(C(=O)O)c2[C@H](S(C)(=O)=O)C1:

bond: length (Å)
- C1-C2: 1.523
- C2-C3: 1.525
- C3-C4: 1.522
- C4-C5: 1.503
- C5:N6: 1.337
- N6:N7: 1.325
- N7:C8: 1.329
- C8:C9: 1.394
- C9-C10: 1.490
- C10=O11: 1.207
- C10-O12: 1.337
- C9:C13: 1.390
- C13-C14: 1.504
- C14-S15: 1.829
- S15-C16: 1.765
- S15=O17: 1.435
- S15=O18: 1.436
- C14-C19: 1.526
- C19-C3: 1.524
- C13:C5: 1.402

angle: value (degrees)
- C1-C2-C3: 113.7
- C2-C3-C4: 112.1
- C2-C3-C19: 110.4
- C4-C3-C19: 108.8
- C3-C4-C5: 113.4
- C4-C5-N6: 114.6
- C4-C5-C13: 122.4
- N6-C5-C13: 122.9
- C5-N6-N7: 120.7
- N6-N7-C8: 119.0
- N7-C8-C9: 123.6
- C8-C9-C10: 119.4
- C8-C9-C13: 117.6
- C10-C9-C13: 123.0

C=C[C@H](OC/C=C\c1cccs1)C(C)C:

bond: length (Å)
- C1=C2: 1.332
- C2-C3: 1.499
- C3-O4: 1.430
- O4-C5: 1.422
- C5-C6: 1.498
- C6=C7: 1.341
- C7-C8: 1.463
- C8:C9: 1.372
- C9:C10: 1.420
- C10:C11: 1.366
- C11:S12: 1.711
- C3-C13: 1.525
- C13-C14: 1.523
- C13-C15: 1.524
- S12:C8: 1.726

angle: value (degrees)
- C1-C2-C3: 124.1
- C2-C3-O4: 109.4
- C2-C3-C13: 113.0
- O4-C3-C13: 107.1
- C3-O4-C5: 112.7
- O4-C5-C6: 110.0
- C5-C6-C7: 126.9
- C6-C7-C8: 125.9
- C7-C8-C9: 130.4
- C7-C8-S12: 119.3
- C9-C8-S12: 110.3
- C8-C9-C10: 113.2
- C9-C10-C11: 112.5
- C10-C11-S12: 111.5

NCCOC(=O)[C@H](N)c1ccccc1:

bond: length (Å)
- N1-C2: 1.455
- C2-C3: 1.518
- C3-O4: 1.440
- O4-C5: 1.340
- C5=O6: 1.205
- C5-C7: 1.525
- C7-N8: 1.451
- C7-C9: 1.513
- C9:C10: 1.395
- C10:C11: 1.390
- C11:C12: 1.391
- C12:C13: 1.391
- C13:C14: 1.390
- C14:C9: 1.392

angle: value (degrees)
- N1-C2-C3: 115.6
- C2-C3-O4: 110.5
- C3-O4-C5: 116.0
- O4-C5-O6: 124.5
- O4-C5-C7: 110.5
- O6-C5-C7: 124.9
- C5-C7-N8: 113.8
- C5-C7-C9: 108.6
- N8-C7-C9: 110.3
- C7-C9-C10: 120.2
- C7-C9-C14: 120.6
- C10-C9-C14: 119.2
- C9-C10-C11: 120.5
- C10-C11-C12: 120.0